# Isomers, computed (isolated molecules, 298.15 K)

## C18H22O (±1.2 kJ/mol)

isomer	enthalpy above the lowest of these (kJ/mol)
C(#C[C@H]1CCC[C@@H]2CCOC[C@H]2C1)c1ccccc1	0
C(#C[C@H]1CCC[C@@H]2CCOC[C@@H]2C1)c1ccccc1	0
C(#C[C@H]1CCC[C@H]2CCOC[C@H]2C1)c1ccccc1	6
C(#C[C@H]1CCC[C@H]2CCOC[C@@H]2C1)c1ccccc1	3

## C19H26N3PS (±1.4 kJ/mol)

isomer	enthalpy above the lowest of these (kJ/mol)
C#C[C@]12CC[C@H](/C(=N\c3ccccc3)NN)CS[C@H]1C[C@H]2P(C)C	0
C#C[C@]12CC[C@H](/C(=N/c3ccccc3)NN)CS[C@@H]1C[C@H]2P(C)C	27
C#C[C@]12CC[C@H](/C(=N/c3ccccc3)NN)CS[C@H]1C[C@@H]2P(C)C	18
C#C[C@]12CC[C@H](/C(=N/c3ccccc3)NN)CS[C@@H]1C[C@@H]2P(C)C	27

## C10H10F3NO2 (±3 kJ/mol)

isomer	enthalpy above the lowest of these (kJ/mol)
COc1cccc(C(=O)NCC(F)(F)F)c1	65
CC(=O)N[C@H](OC(F)(F)F)c1ccccc1	27
O=C(NCc1ccccc1)OCC(F)(F)F	25
CC(=O)Nc1cccc(COC(F)(F)F)c1	31
CCN(C(=O)O)c1ccc(C(F)(F)F)cc1	0

## C8H20OSi (±1.9 kJ/mol)

isomer	enthalpy above the lowest of these (kJ/mol)
COCCCC[Si](C)(C)C	37
CCC[C@H](CO)[Si](C)(C)C	2
CC(C)COC[Si](C)(C)C	32
CC(C)C[C@H](O)[Si](C)(C)C	0

## C8H9NO2 (±0.9 kJ/mol)

isomer	enthalpy above the lowest of these (kJ/mol)
CC#C/C=C/C=N\CC(=O)O	7
CC#C/C=C/C=N/CC(=O)O	0
CC#C/C=C\C=N\CC(=O)O	0
CC#C/C=C\C=N/CC(=O)O	8

## C14H28BO2P (±1.2 kJ/mol)

isomer	enthalpy above the lowest of these (kJ/mol)
CP(C)[C@H]1CCC[C@H](C[C@@H]2CCC[C@@H]2B(O)O)C1	10
CP(C)[C@H]1CCC[C@H](C[C@H]2CCC[C@@H]2B(O)O)C1	4
CP(C)[C@H]1CCC[C@H](C[C@H]2CCC[C@H]2B(O)O)C1	3
CP(C)[C@H]1CCC[C@H](C[C@@H]2CCC[C@H]2B(O)O)C1	0